Bonds broken and formed, calculated (isolated molecules, 298.15 K, bond dissociation enthalpies in kcal/mol, ±0.5 kcal/mol):

C=CC(O)C(=O)OC + Br → COC(=O)C(O)Br + C=C; broken C-C in C=CC(O)C(=O)OC 85.8, Br-H in Br 87.2; formed C-Br in COC(=O)C(O)Br 55.6, C-H in C=C 110.5; ΔH 173.0 - 166.1 = 6.9 kcal/mol